**Enthalpies of isomers (computed, isolated molecules, 298.15 K, machine-learned potential, ±0.2 kcal/mol)**

C11H14O2:

isomer                     enthalpy above the lowest of these (kcal/mol)
COC(=O)/C=C/C=C/C=C\C1CC1  1.6
COC(=O)/C=C/C=C/C=C/C1CC1  0.0
COC(=O)/C=C/C=C\C=C/C1CC1  2.9
COC(=O)/C=C/C=C\C=C\C1CC1  1.4

C9H9NO2S:

isomer                         enthalpy above the lowest of these (kcal/mol)
O=[N+]([O-])c1ccc(/C=C\CS)cc1  2.2
O=[N+]([O-])c1ccc(/C=C/CS)cc1  0.0

C12H12F3NOS:

isomer                                 enthalpy above the lowest of these (kcal/mol)
C=C[C@@H](OC(F)(F)F)S/C=C/c1ccc(N)cc1  0.0
C=C[C@@H](OC(F)(F)F)S/C=C\c1ccc(N)cc1  0.7